A relaxed molecule: calculated positions (nm); atoms in no particular order

25
C12H11ClO
C 0.1185 0.0225 0.0007
C 0.0895 -0.1141 0.0034
C -0.0444 0.0791 -0.1950
Cl 0.2307 -0.2306 0.3581
C 0.1876 -0.1335 0.2212
H 0.1110 0.2124 -0.1034
C -0.2379 -0.0184 -0.0781
C 0.0800 0.1086 -0.1148
H -0.2296 0.1765 -0.1691
H 0.0389 -0.1600 -0.0806
H 0.1224 0.0126 -0.3374
H -0.2492 -0.0445 0.1333
C 0.2178 0.0019 0.2211
O -0.2748 -0.1304 -0.1040
H 0.2677 0.0460 0.3062
C 0.0676 0.0519 -0.2538
H 0.1008 -0.2979 0.1147
C -0.2338 0.0358 0.0621
H -0.3126 0.1105 0.0733
H -0.2325 0.0397 -0.2837
C -0.1921 0.0759 -0.1894
C 0.1830 0.0788 0.1107
H -0.1386 0.0853 0.0811
C 0.1235 -0.1923 0.1129
H 0.2064 0.1845 0.1102

SMILES: CC(=O)CC1=C[C@@H]1c1ccc(Cl)cc1